**Reaction enthalpies from bond strengths (computed, gas phase, 298.15 K, bond dissociation enthalpies in kJ/mol, ±1.9 kJ/mol)**

C=C(C)C(N)=O + hydrogen peroxide, OO → methanol, CO + C=C(O)C(N)=O
Broken: C-C in C=C(C)C(N)=O 421.1, O-O in hydrogen peroxide, OO 209.5
Formed: C-O in methanol, CO 384.1, C-O in C=C(O)C(N)=O 472.2
ΔH = 630.6 - 856.3 = -225.7 kJ/mol

isopropenyloxirane, C=C(C)C1CO1 + chloromethane, CCl → C=C(CC)C1CO1 + hydrogen chloride, Cl
Broken: C-H in isopropenyloxirane, C=C(C)C1CO1 369.2, C-Cl in chloromethane, CCl 349.7
Formed: C-C in C=C(CC)C1CO1 317.2, H-Cl in hydrogen chloride, Cl 431.1
ΔH = 718.9 - 748.3 = -29.4 kJ/mol

C=C(C)C=O + hydrogen, [H][H] → propene, C=CC + formaldehyde, C=O
Broken: C-C in C=C(C)C=O 399.6, H-H in hydrogen, [H][H] 435.4
Formed: C-H in propene, C=CC 450.4, C-H in formaldehyde, C=O 368.5
ΔH = 835.0 - 818.9 = 16.1 kJ/mol

C=C(C)CC#N + chloromethane, CCl → acetonitrile, CC#N + C=C(C)CCl
Broken: C-C in C=C(C)CC#N 450.3, C-Cl in chloromethane, CCl 349.7
Formed: C-C in acetonitrile, CC#N 511.7, C-Cl in C=C(C)CCl 298.4
ΔH = 800.0 - 810.1 = -10.1 kJ/mol

C=C(C)CC(C)=O + chloromethane, CCl → isobutene, C=C(C)C + CC(=O)CCl
Broken: C-C in C=C(C)CC(C)=O 387.5, C-Cl in chloromethane, CCl 349.7
Formed: C-C in isobutene, C=C(C)C 415.3, C-Cl in CC(=O)CCl 318.9
ΔH = 737.2 - 734.2 = 3.0 kJ/mol

C=C(C)CCl + hydrogen peroxide, OO → C=C(O)CCl + methanol, CO
Broken: C-C in C=C(C)CCl 417.4, O-O in hydrogen peroxide, OO 209.5
Formed: C-O in C=C(O)CCl 454.1, C-O in methanol, CO 384.1
ΔH = 626.9 - 838.2 = -211.3 kJ/mol